## Reaction energies, computed (gas phase, 298.15 K, ±0.6 kcal/mol)

reaction: reaction enthalpy (kcal/mol); Gibbs energy of reaction (kcal/mol); log10 K
O=Cc1ccncc1 + O[N+](=O)[O-] (nitric acid) -> O=Cc1ccnc([N+](=O)[O-])c1 + O (water): -27.4; -26.1; 19.1
O=Cc1ccncc1 + C (methane) -> C=O (formaldehyde) + Cc1ccncc1: 9.8; 7.9; -5.8
O=Cc1ccncc1 + C#N (hydrogen cyanide) -> N#CC(O)c1ccncc1: -9.0; 1.8; -1.3
O=Cc1ccncc1 + ClCl (chlorine) -> O=Cc1ccnc(Cl)c1 + Cl (hydrogen chloride): -30.1; -29.7; 21.7
O=Cc1ccncc1 + CN (methylamine) -> CN=Cc1ccncc1 + O (water): -6.6; -5.4; 3.9
O=Cc1ccncc1 + O[N+](=O)[O-] (nitric acid) -> O=Cc1ccncc1[N+](=O)[O-] + O (water): -23.1; -21.7; 15.9
O=Cc1ccncc1 + O (water) -> OC(O)c1ccncc1: -5.2; 6.1; -4.5
O=Cc1ccncc1 + ClCl (chlorine) -> O=Cc1ccncc1Cl + Cl (hydrogen chloride): -26.8; -26.4; 19.4
C#CC=S + C (methane) -> C#C (acetylene) + CC=S: 4.6; 4.5; -3.3
C#CC=S + [H][H] (hydrogen) -> C=CC=S: -45.9; -36.9; 27.1
C#CC=S + C (methane) -> C#CC (propyne) + C=S: 5.4; 4.9; -3.6